Calculated conformers (gas phase, atoms numbered as in the SMILES, hydrogens last, from a machine-learned potential, ±0.4 kJ/mol)

C=C(CO/C=C\B(O)O)c1ccncc1:

conformer	shape	ΔE (kJ/mol)
1	C1-C2-C3-O4 -127°; C2-C3-O4-C5 69°; C3-O4-C5-C6 -151°; C5-C6-B7-O8 0°; C6-B7-O8-H22 0°	0.00
2	C1-C2-C3-O4 -103°; C2-C3-O4-C5 -171°; C3-O4-C5-C6 -176°; C5-C6-B7-O8 -179°; C6-B7-O8-H22 -180°	2.65
3	C1-C2-C3-O4 -103°; C2-C3-O4-C5 -170°; C3-O4-C5-C6 172°; C5-C6-B7-O8 1°; C6-B7-O8-H22 1°	2.67
4	C1-C2-C3-O4 -8°; C2-C3-O4-C5 166°; C3-O4-C5-C6 163°; C5-C6-B7-O8 -2°; C6-B7-O8-H22 0°	5.39

C=C(CO/C=C/Br)B(O)O:

conformer	shape	ΔE (kJ/mol)
1	C1-C2-C3-O4 -133°; C2-C3-O4-C5 179°; C3-O4-C5-C6 0°; C1-C2-B8-O9 164°; C2-B8-O9-H17 -6°	0.00
2	C1-C2-C3-O4 -132°; C2-C3-O4-C5 71°; C3-O4-C5-C6 -178°; C1-C2-B8-O9 -14°; C2-B8-O9-H17 178°	4.37
3	C1-C2-C3-O4 -126°; C2-C3-O4-C5 179°; C3-O4-C5-C6 1°; C1-C2-B8-O9 153°; C2-B8-O9-H17 -4°	11.62
4	C1-C2-C3-O4 -4°; C2-C3-O4-C5 -81°; C3-O4-C5-C6 6°; C1-C2-B8-O9 179°; C2-B8-O9-H17 179°	18.64
5	C1-C2-C3-O4 -116°; C2-C3-O4-C5 69°; C3-O4-C5-C6 -175°; C1-C2-B8-O9 -165°; C2-B8-O9-H17 -180°	25.98

C=C(CO/C=C/Br)C(C)(C)C:

conformer	shape	ΔE (kJ/mol)
1	C1-C2-C3-O4 12°; C2-C3-O4-C5 80°; C3-O4-C5-C6 -5°; C1-C2-C8-C9 131°	0.00
2	C1-C2-C3-O4 -124°; C2-C3-O4-C5 -179°; C3-O4-C5-C6 0°; C1-C2-C8-C9 -21°	0.01
3	C1-C2-C3-O4 -134°; C2-C3-O4-C5 77°; C3-O4-C5-C6 -5°; C1-C2-C8-C9 -135°	0.57
4	C1-C2-C3-O4 4°; C2-C3-O4-C5 -180°; C3-O4-C5-C6 0°; C1-C2-C8-C9 4°	0.73

C=C(CO/C=C/Br)C(N)=O:

conformer	shape	ΔE (kJ/mol)
1	C1-C2-C3-O4 -119°; C2-C3-O4-C5 180°; C3-O4-C5-C6 1°; C1-C2-C8-N9 169°; C2-C8-N9-H17 -173°	0.00
2	C1-C2-C3-O4 4°; C2-C3-O4-C5 180°; C3-O4-C5-C6 0°; C1-C2-C8-N9 -20°; C2-C8-N9-H17 -20°	1.08
3	C1-C2-C3-O4 -130°; C2-C3-O4-C5 77°; C3-O4-C5-C6 -3°; C1-C2-C8-N9 176°; C2-C8-N9-H17 -20°	1.74
4	C1-C2-C3-O4 -10°; C2-C3-O4-C5 -80°; C3-O4-C5-C6 4°; C1-C2-C8-N9 -30°; C2-C8-N9-H17 -175°	3.23
5	C1-C2-C3-O4 -121°; C2-C3-O4-C5 69°; C3-O4-C5-C6 170°; C1-C2-C8-N9 170°; C2-C8-N9-H17 -20°	3.64